Conformers (computed, gas phase, atoms numbered as in the SMILES, hydrogens last, machine-learned potential, ±0.1 kcal/mol)

C=C(CCl)C1CC1:

| conformer | shape | relative energy (kcal/mol) |
| --- | --- | --- |
| 1 | C1-C2-C3-Cl4 116°; C1-C2-C5-C6 24° | 0.00 |
| 2 | C1-C2-C3-Cl4 116°; C1-C2-C5-C6 -12° | 0.38 |
| 3 | C1-C2-C3-Cl4 1°; C1-C2-C5-C6 93° | 0.73 |

CCO[C@@](N)(C(=O)O)[C@]1(Cl)CCCC[C@@H]1F:

| conformer | shape | relative energy (kcal/mol) |
| --- | --- | --- |
| 1 | C1-C2-O3-C4 -168°; C2-O3-C4-N5 -42°; O3-C4-N5-H22 142°; O3-C4-C6-O7 -144°; C4-C6-O8-H24 -7°; C4 on C9 equatorial; Cl10 on C9 axial; F16 on C15 axial; hydrogen bond N5-H···O7 2.16 Å; hydrogen bond O8-H···O3 2.00 Å | 0.00 |
| 2 | C1-C2-O3-C4 178°; C2-O3-C4-N5 -52°; O3-C4-N5-H22 167°; O3-C4-C6-O7 8°; C4-C6-O8-H24 179°; C4 on C9 equatorial; Cl10 on C9 axial; F16 on C15 axial | 0.83 |
| 3 | C1-C2-O3-C4 -174°; C2-O3-C4-N5 -130°; O3-C4-N5-H22 -147°; O3-C4-C6-O7 79°; C4-C6-O8-H24 -5°; C4 on C9 equatorial; Cl10 on C9 axial; F16 on C15 axial; hydrogen bond O8-H···N5 1.82 Å | 1.87 |
| 4 | C1-C2-O3-C4 177°; C2-O3-C4-N5 -57°; O3-C4-N5-H22 156°; O3-C4-C6-O7 -142°; C4-C6-O8-H24 180°; C4 on C9 equatorial; Cl10 on C9 axial; F16 on C15 axial | 2.91 |
| 5 | C1-C2-O3-C4 169°; C2-O3-C4-N5 23°; O3-C4-N5-H22 70°; O3-C4-C6-O7 -175°; C4-C6-O8-H24 3°; C4 on C9 equatorial; Cl10 on C9 axial; F16 on C15 axial; hydrogen bond O8-H···O3 1.84 Å | 3.57 |

NC/N=C/CCO:

| conformer | shape | relative energy (kcal/mol) |
| --- | --- | --- |
| 1 | H8-N1-C2-N3 59°; N1-C2-N3-C4 -123°; N3-C4-C5-C6 8°; C4-C5-C6-O7 -62°; C5-C6-O7-H17 63°; hydrogen bond O7-H···N3 2.11 Å | 0.00 |
| 2 | H8-N1-C2-N3 -176°; N1-C2-N3-C4 -119°; N3-C4-C5-C6 -9°; C4-C5-C6-O7 63°; C5-C6-O7-H17 -63°; hydrogen bond O7-H···N3 2.11 Å | 2.36 |
| 3 | H8-N1-C2-N3 58°; N1-C2-N3-C4 121°; N3-C4-C5-C6 120°; C4-C5-C6-O7 -57°; C5-C6-O7-H17 -52° | 3.47 |
| 4 | H8-N1-C2-N3 60°; N1-C2-N3-C4 -124°; N3-C4-C5-C6 0°; C4-C5-C6-O7 177°; C5-C6-O7-H17 68° | 3.79 |
| 5 | H8-N1-C2-N3 -58°; N1-C2-N3-C4 178°; N3-C4-C5-C6 -113°; C4-C5-C6-O7 -63°; C5-C6-O7-H17 177° | 5.07 |

COC(=O)/C=C/C=C/C=C/C(C)C:

| conformer | shape | relative energy (kcal/mol) |
| --- | --- | --- |
| 1 | C1-O2-C3-O4 0°; O2-C3-C5-C6 180°; C5-C6-C7-C8 -180°; C7-C8-C9-C10 180°; C9-C10-C11-C12 -119° | 0.00 |
| 2 | C1-O2-C3-O4 0°; O2-C3-C5-C6 -180°; C5-C6-C7-C8 179°; C7-C8-C9-C10 179°; C9-C10-C11-C12 -3° | 0.27 |
| 3 | C1-O2-C3-O4 0°; O2-C3-C5-C6 0°; C5-C6-C7-C8 180°; C7-C8-C9-C10 180°; C9-C10-C11-C12 -118° | 0.64 |
| 4 | C1-O2-C3-O4 -1°; O2-C3-C5-C6 1°; C5-C6-C7-C8 -179°; C7-C8-C9-C10 -179°; C9-C10-C11-C12 3° | 0.90 |
| 5 | C1-O2-C3-O4 0°; O2-C3-C5-C6 -179°; C5-C6-C7-C8 180°; C7-C8-C9-C10 27°; C9-C10-C11-C12 119° | 3.15 |